Bond strengths of N#CCCC=Cc1ccc(C(F)(F)F)cc1, calculated (isolated molecules, 298.15 K, machine-learned potential, ±3 kJ/mol)

| bond | radicals formed | bond dissociation enthalpy (kJ/mol) |
| --- | --- | --- |
| C-C | [C]#N + [CH2]CC=Cc1ccc(C(F)(F)F)cc1 | 506 |
| C-C | [CH2]C#N + [CH2]C=Cc1ccc(C(F)(F)F)cc1 | 268 |
| C-C | [CH2]CC#N + [CH]=Cc1ccc(C(F)(F)F)cc1 | 427 |
| C-C | [CH]=CCCC#N + FC(F)(F)c1cc[c]cc1 | 488 |
| C-C | N#CCCC=Cc1cc[c]cc1 + F[C](F)F | 463 |
| C-F | N#CCCC=Cc1ccc([C](F)F)cc1 + [F] | 491 |
| C-H | N#C[CH]CC=Cc1ccc(C(F)(F)F)cc1 + [H] | 394 |
| C-H | N#CC[CH]C=Cc1ccc(C(F)(F)F)cc1 + [H] | 347 |
| C-H | N#CCC[C]=Cc1ccc(C(F)(F)F)cc1 + [H] | 456 |
| C-H | N#CCCC=[C]c1ccc(C(F)(F)F)cc1 + [H] | 433 |
| C-H | N#CCCC=Cc1[c]cc(C(F)(F)F)cc1 + [H] | 472 |
| C-H | N#CCCC=Cc1c[c]c(C(F)(F)F)cc1 + [H] | 478 |